# Proton affinities of CC(=O)CCc1cccc(OC(C)=O)c1 (computed, isolated molecules, 298.15 K, from a machine-learned potential, ±0.6 kcal/mol)

ion formed: atom; proton affinity (kcal/mol)
CC(=O)Oc1cccc(CCC(C)=[OH+])c1: O; 213.1
CC(=O)CCc1cccc(OC(C)=[OH+])c1: O; 212.6